Effects of one substituent (computed, isolated molecules, 298.15 K, ±2 kJ/mol)

Bond dissociation enthalpy

substituent: molecule; product; bond dissociation enthalpy (kJ/mol)
aminomethyl: NCC(=O)CC(=O)C1CCC1; [CH2]C(=O)CN + O=[C]C1CCC1; 325.4
4-methylphenyl: Cc1ccc(C(=O)CC(=O)C2CCC2)cc1; [CH2]C(=O)c1ccc(C)cc1 + O=[C]C1CCC1; 329.2
cyanomethyl: N#CCC(=O)CC(=O)C1CCC1; [CH2]C(=O)CC#N + O=[C]C1CCC1; 328.2
dimethylphosphino: CP(C)C(=O)CC(=O)C1CCC1; [CH2]C(=O)P(C)C + O=[C]C1CCC1; 325.9
dihydroxyboryl: O=C(CC(=O)C1CCC1)B(O)O; [CH2]C(=O)B(O)O + O=[C]C1CCC1; 318.3
H: O=CCC(=O)C1CCC1; [CH2]C=O + O=[C]C1CCC1; 315.3

substituent: molecule; product; bond dissociation enthalpy (kJ/mol)
methylsulfonyl: CS(=O)(=O)CNS(=O)(=O)c1cccc(C=O)c1; CS(=O)(=O)CN[S](=O)=O + O=Cc1c[c]ccc1; 357.3
acetyl: CC(=O)CNS(=O)(=O)c1cccc(C=O)c1; CC(=O)CN[S](=O)=O + O=Cc1c[c]ccc1; 355.6
acetoxy: CC(=O)OCNS(=O)(=O)c1cccc(C=O)c1; CC(=O)OCN[S](=O)=O + O=Cc1c[c]ccc1; 358.2
cyano: N#CCNS(=O)(=O)c1cccc(C=O)c1; N#CCN[S](=O)=O + O=Cc1c[c]ccc1; 358.6
vinyl: C=CCNS(=O)(=O)c1cccc(C=O)c1; C=CCN[S](=O)=O + O=Cc1c[c]ccc1; 350.3
mercapto: O=Cc1cccc(S(=O)(=O)NCS)c1; O=Cc1c[c]ccc1 + O=[S](=O)NCS; 353.4
ethyl: CCCNS(=O)(=O)c1cccc(C=O)c1; CCCN[S](=O)=O + O=Cc1c[c]ccc1; 353.1
carboxy: O=Cc1cccc(S(=O)(=O)NCC(=O)O)c1; O=Cc1c[c]ccc1 + O=C(O)CN[S](=O)=O; 350.0
bromo: O=Cc1cccc(S(=O)(=O)NCBr)c1; O=Cc1c[c]ccc1 + O=[S](=O)NCBr; 356.0
hydroxymethyl: O=Cc1cccc(S(=O)(=O)NCCO)c1; O=Cc1c[c]ccc1 + O=[S](=O)NCCO; 353.7
isopropyl: CC(C)CNS(=O)(=O)c1cccc(C=O)c1; CC(C)CN[S](=O)=O + O=Cc1c[c]ccc1; 351.4
methylthio: CSCNS(=O)(=O)c1cccc(C=O)c1; CSCN[S](=O)=O + O=Cc1c[c]ccc1; 353.5
dimethylamino: CN(C)CNS(=O)(=O)c1cccc(C=O)c1; CN(C)CN[S](=O)=O + O=Cc1c[c]ccc1; 351.6
ethynyl: C#CCNS(=O)(=O)c1cccc(C=O)c1; C#CCN[S](=O)=O + O=Cc1c[c]ccc1; 355.0
amino: NCNS(=O)(=O)c1cccc(C=O)c1; NCN[S](=O)=O + O=Cc1c[c]ccc1; 345.5
methyl: CCNS(=O)(=O)c1cccc(C=O)c1; CCN[S](=O)=O + O=Cc1c[c]ccc1; 351.7
acetamido: CC(=O)NCNS(=O)(=O)c1cccc(C=O)c1; CC(=O)NCN[S](=O)=O + O=Cc1c[c]ccc1; 358.2
cyclopropyl: O=Cc1cccc(S(=O)(=O)NCC2CC2)c1; O=Cc1c[c]ccc1 + O=[S](=O)NCC1CC1; 353.4
carbamoyl: NC(=O)CNS(=O)(=O)c1cccc(C=O)c1; NC(=O)CN[S](=O)=O + O=Cc1c[c]ccc1; 358.1
aminomethyl: NCCNS(=O)(=O)c1cccc(C=O)c1; NCCN[S](=O)=O + O=Cc1c[c]ccc1; 353.2
hydroxy: O=Cc1cccc(S(=O)(=O)NCO)c1; O=Cc1c[c]ccc1 + O=[S](=O)NCO; 360.4
chloro: O=Cc1cccc(S(=O)(=O)NCCl)c1; O=Cc1c[c]ccc1 + O=[S](=O)NCCl; 356.0
methoxy: COCNS(=O)(=O)c1cccc(C=O)c1; COCN[S](=O)=O + O=Cc1c[c]ccc1; 353.1
tert-butyl: CC(C)(C)CNS(=O)(=O)c1cccc(C=O)c1; CC(C)(C)CN[S](=O)=O + O=Cc1c[c]ccc1; 353.3
nitro: O=Cc1cccc(S(=O)(=O)NC[N+](=O)[O-])c1; O=Cc1c[c]ccc1 + O=[N+]([O-])CN[S](=O)=O; 360.0
trifluoromethyl: O=Cc1cccc(S(=O)(=O)NCC(F)(F)F)c1; O=Cc1c[c]ccc1 + O=[S](=O)NCC(F)(F)F; 352.9
fluoro: O=Cc1cccc(S(=O)(=O)NCF)c1; O=Cc1c[c]ccc1 + O=[S](=O)NCF; 356.3
H: CNS(=O)(=O)c1cccc(C=O)c1; CN[S](=O)=O + O=Cc1c[c]ccc1; 351.0
formyl: O=CCNS(=O)(=O)c1cccc(C=O)c1; O=CCN[S](=O)=O + O=Cc1c[c]ccc1; 354.7
methoxycarbonyl: COC(=O)CNS(=O)(=O)c1cccc(C=O)c1; COC(=O)CN[S](=O)=O + O=Cc1c[c]ccc1; 357.7

Oxime formation with NO

substituent: molecule; product; reaction enthalpy (kJ/mol)
methylthio: CSC(=O)CC(C)=O; CSC(=O)CC(C)=NO + O; -46.9
nitro: CC(=O)CC(=O)[N+](=O)[O-]; CC(CC(=O)[N+](=O)[O-])=NO + O; -50.5
methyl: CC(=O)CC(C)=O; CC(=O)CC(C)=NO + O; -46.8
dimethylamino: CC(=O)CC(=O)N(C)C; CC(CC(=O)N(C)C)=NO + O; -45.9
hydroxy: CC(=O)CC(=O)O; CC(CC(=O)O)=NO + O; -48.6
chloro: CC(=O)CC(=O)Cl; CC(CC(=O)Cl)=NO + O; -52.6
mercapto: CC(=O)CC(=O)S; CC(CC(=O)S)=NO + O; -50.8
bromo: CC(=O)CC(=O)Br; CC(CC(=O)Br)=NO + O; -52.9